A relaxed molecule, calculated positions (Å). Atoms in the order of the SMILES, hydrogens last

Positions:
O1 0.72 2.82 0.94
C2 0.33 2.55 -0.16
O3 -0.95 2.62 -0.56
C4 1.21 2.08 -1.29
N5 2.63 2.08 -0.98
C6 2.75 0.71 -0.91
O7 3.64 -0.01 -0.57
C8 1.30 0.51 -1.42
C9 0.39 -0.33 -0.58
C10 0.64 -0.55 0.77
C11 -0.25 -1.29 1.54
C12 -1.39 -1.82 0.96
C13 -2.38 -2.57 1.80
F14 -3.04 -3.50 1.09
F15 -3.31 -1.75 2.31
F16 -1.80 -3.19 2.83
C17 -1.65 -1.61 -0.39
C18 -0.76 -0.87 -1.16
H19 -1.47 2.88 0.22
H20 0.94 2.59 -2.22
H21 3.17 2.79 -0.51
H22 1.28 0.20 -2.46
H23 1.54 -0.15 1.23
H24 -0.05 -1.46 2.59
H25 -2.54 -2.03 -0.84
H26 -0.96 -0.71 -2.21

SMILES: O=C(O)[C@H]1NC(=O)[C@H]1c1ccc(C(F)(F)F)cc1